**Isomers of C11H13NOS (calculated, isolated molecules, 298.15 K, ±1 kJ/mol)**

{"isomer": "C=C[C@@H](CO)S/C=C/c1ccncc1", "delta_h_relative_to_the_lowest_isomer_listed_kj_per_mol": 0}
{"isomer": "C=C[C@@H](CO)S/C=C\\c1ccncc1", "delta_h_relative_to_the_lowest_isomer_listed_kj_per_mol": 3}